Electron affinities of radicals (calculated, isolated molecules, 298.15 K, from a machine-learned potential, ±0.5 kcal/mol):

| radical | anion | electron affinity (kcal/mol) |
| --- | --- | --- |
| N#Cc1ccc([NH])s1 | N#Cc1ccc([NH-])s1 | 55.0 |
| N#Cc1ccc([O])s1 | N#Cc1ccc([O-])s1 | 67.0 |
| [NH]C(=O)c1ccc(-c2ccccc2)s1 | [NH-]C(=O)c1ccc(-c2ccccc2)s1 | 74.3 |
| [NH]C(=O)c1ccc(Br)s1 | [NH-]C(=O)c1ccc(Br)s1 | 77.5 |
| [NH]C(=O)c1ccc(Cc2ccccc2)s1 | [NH-]C(=O)c1ccc(Cc2ccccc2)s1 | 72.5 |
| [NH]C(=O)c1ccc(F)s1 | [NH-]C(=O)c1ccc(F)s1 | 75.7 |
| [NH]Cc1ccc(-c2ccccc2)s1 | [NH-]Cc1ccc(-c2ccccc2)s1 | 30.1 |
| [NH]Cc1ccc(Br)s1 | [NH-]Cc1ccc(Br)s1 | 33.1 |
| [NH]Cc1ccc(C(=O)O)s1 | [NH-]Cc1ccc(C(=O)O)s1 | 33.6 |
| NCc1ccc(C([O])=O)s1 | NCc1ccc(C(=O)[O-])s1 | 87.8 |
| [NH]Cc1ccc(CN)s1 | [NH-]Cc1ccc(CN)s1 | 28.6 |
| [NH]Cc1ccc(S)s1 | [NH-]Cc1ccc(S)s1 | 31.2 |
| NCc1ccc([S])s1 | NCc1ccc([S-])s1 | 53.8 |
| [NH]Cc1ccc([N+](=O)[O-])s1 | [NH-]Cc1ccc([N+](=O)[O-])s1 | 41.9 |